## Heats of reaction, calculated (gas phase, 298.15 K, machine-learned potential, ±0.6 kcal/mol)

reaction: ΔH (kcal/mol)
O=C(O)CC1CC(=O)N1 + methanol (CO) → COC(=O)CC1CC(=O)N1 + water (O): -5.1
O=C(O)CC1CNC1=O + methylamine (CN) → CNC(=O)CC1CNC1=O + water (O): -8.8
O=C(O)CC1NC(=O)C1c1ccco1 + chlorine (ClCl) → O=C(O)CC1NC(=O)C1(Cl)c1ccco1 + hydrogen chloride (Cl): -26.7